Torsional energies (calculated, gas phase, the rest relaxed at each angle, atoms numbered as in the SMILES, hydrogens last, from a machine-learned potential, ±0.1 kcal/mol)

**O=c1cc(CO)[nH]c(=O)[nH]1**

{"c3_c4_c5_o6_angle_degrees": -150, "torsional_energy_kcal_per_mol": 0.0}
{"c3_c4_c5_o6_angle_degrees": -120, "torsional_energy_kcal_per_mol": 0.5}
{"c3_c4_c5_o6_angle_degrees": -90, "torsional_energy_kcal_per_mol": 2.3}
{"c3_c4_c5_o6_angle_degrees": -60, "torsional_energy_kcal_per_mol": 4.1}
{"c3_c4_c5_o6_angle_degrees": -30, "torsional_energy_kcal_per_mol": 2.5}
{"c3_c4_c5_o6_angle_degrees": 0, "torsional_energy_kcal_per_mol": 1.8}
{"c3_c4_c5_o6_angle_degrees": 30, "torsional_energy_kcal_per_mol": 2.5}
{"c3_c4_c5_o6_angle_degrees": 60, "torsional_energy_kcal_per_mol": 4.1}
{"c3_c4_c5_o6_angle_degrees": 90, "torsional_energy_kcal_per_mol": 2.3}
{"c3_c4_c5_o6_angle_degrees": 120, "torsional_energy_kcal_per_mol": 0.5}
{"c3_c4_c5_o6_angle_degrees": 150, "torsional_energy_kcal_per_mol": 0.0}
{"c3_c4_c5_o6_angle_degrees": 180, "torsional_energy_kcal_per_mol": 1.2}

**FC[C@@H]1N[C@@H]1c1cccs1**

{"f1_c2_c3_n4_angle_degrees": -150, "torsional_energy_kcal_per_mol": 2.9}
{"f1_c2_c3_n4_angle_degrees": -120, "torsional_energy_kcal_per_mol": 2.4}
{"f1_c2_c3_n4_angle_degrees": -90, "torsional_energy_kcal_per_mol": 0.3}
{"f1_c2_c3_n4_angle_degrees": -60, "torsional_energy_kcal_per_mol": 0.3}
{"f1_c2_c3_n4_angle_degrees": -30, "torsional_energy_kcal_per_mol": 1.4}
{"f1_c2_c3_n4_angle_degrees": 0, "torsional_energy_kcal_per_mol": 1.7}
{"f1_c2_c3_n4_angle_degrees": 30, "torsional_energy_kcal_per_mol": 1.5}
{"f1_c2_c3_n4_angle_degrees": 60, "torsional_energy_kcal_per_mol": 3.5}
{"f1_c2_c3_n4_angle_degrees": 90, "torsional_energy_kcal_per_mol": 5.9}
{"f1_c2_c3_n4_angle_degrees": 120, "torsional_energy_kcal_per_mol": 3.6}
{"f1_c2_c3_n4_angle_degrees": 150, "torsional_energy_kcal_per_mol": 0.7}
{"f1_c2_c3_n4_angle_degrees": 180, "torsional_energy_kcal_per_mol": 0.8}